Conformers, computed (isolated molecules, atoms numbered as in the SMILES, hydrogens last, machine-learned potential, ±0.1 kcal/mol):

**O=CO[C@H](c1cccnc1)c1nc[nH]c1F**

| conformer | shape | energy above the lowest (kcal/mol) |
| --- | --- | --- |
| 1 | O1-C2-O3-C4 2°; C2-O3-C4-C5 -161°; O3-C4-C5-C6 -59°; O3-C4-C11-N12 63° | 0.00 |
| 2 | O1-C2-O3-C4 -2°; C2-O3-C4-C5 -82°; O3-C4-C5-C6 -61°; O3-C4-C11-N12 65° | 0.49 |
| 3 | O1-C2-O3-C4 -2°; C2-O3-C4-C5 -81°; O3-C4-C5-C6 113°; O3-C4-C11-N12 63° | 1.03 |
| 4 | O1-C2-O3-C4 -2°; C2-O3-C4-C5 -78°; O3-C4-C5-C6 114°; O3-C4-C11-N12 -148° | 1.48 |
| 5 | O1-C2-O3-C4 -9°; C2-O3-C4-C5 84°; O3-C4-C5-C6 -38°; O3-C4-C11-N12 -76° | 3.87 |

**O=COC1CCCC1**

| conformer | shape | energy above the lowest (kcal/mol) |
| --- | --- | --- |
| 1 | O1-C2-O3-C4 0°; C2-O3-C4-C5 166° | 0.00 |
| 2 | O1-C2-O3-C4 0°; C2-O3-C4-C5 166° | 0.72 |

**O=CO[C@H]1N[C@@H](F)N[C@H]1C(F)F**

| conformer | shape | energy above the lowest (kcal/mol) |
| --- | --- | --- |
| 1 | O1-C2-O3-C4 1°; C2-O3-C4-N5 164°; N8-C9-C10-F11 -168° | 0.00 |
| 2 | O1-C2-O3-C4 179°; C2-O3-C4-N5 134°; N8-C9-C10-F11 -58° | 3.47 |
| 3 | O1-C2-O3-C4 1°; C2-O3-C4-N5 164°; N8-C9-C10-F11 -58° | 4.48 |
| 4 | O1-C2-O3-C4 0°; C2-O3-C4-N5 68°; N8-C9-C10-F11 70° | 5.39 |
| 5 | O1-C2-O3-C4 -9°; C2-O3-C4-N5 -51°; N8-C9-C10-F11 61°; hydrogen bond N8-H···O1 2.14 Å | 7.40 |

**O=COCc1ccccc1/C=N\O**

| conformer | shape | energy above the lowest (kcal/mol) |
| --- | --- | --- |
| 1 | O1-C2-O3-C4 -2°; C2-O3-C4-C5 -83°; O3-C4-C5-C6 107°; C9-C10-C11-N12 37°; C11-N12-O13-H22 177° | 0.00 |
| 2 | O1-C2-O3-C4 0°; C2-O3-C4-C5 -77°; O3-C4-C5-C6 -47°; C9-C10-C11-N12 -123°; C11-N12-O13-H22 178° | 0.16 |
| 3 | O1-C2-O3-C4 -2°; C2-O3-C4-C5 -80°; O3-C4-C5-C6 -60°; C9-C10-C11-N12 -51°; C11-N12-O13-H22 -178° | 0.26 |
| 4 | O1-C2-O3-C4 -2°; C2-O3-C4-C5 -80°; O3-C4-C5-C6 118°; C9-C10-C11-N12 -28°; C11-N12-O13-H22 -177° | 0.62 |
| 5 | O1-C2-O3-C4 0°; C2-O3-C4-C5 178°; O3-C4-C5-C6 -106°; C9-C10-C11-N12 -36°; C11-N12-O13-H22 -177° | 0.65 |